**Tautomers (computed, isolated molecules, 298.15 K, ±1.5 to 3 kJ/mol)**

tautomer A: tautomer B | ΔH (A to B) (kJ/mol) | ΔG (A to B) (kJ/mol) | B at equilibrium (%)
C=C(O)OC(C=C(C)O)CCc1ccccc1: CC(=O)CC(CCc1ccccc1)OC(C)=O | -160 | -165 | >99
C=C(O)OC(CCc1ccccc1)CC(C)=O: CC(=O)CC(CCc1ccccc1)OC(C)=O | -106 | -109 | >99
CC(=O)OC(C=C(C)O)CCc1ccccc1: CC(=O)CC(CCc1ccccc1)OC(C)=O | -20 | -26 | >99
C=C(O)CC(CCc1ccccc1)OC(C)=O: CC(=O)CC(CCc1ccccc1)OC(C)=O | -47 | -49 | >99
N#CC1=CC(=O)C(C2CC2)C=C1: N#Cc1ccc(C2CC2)c(O)c1 | -99 | -97 | >99
[O-][NH+](O)C1=CCCN1: O=[N+]([O-])C1CCCN1 | -148 | -148 | >99
[O-][N+](O)=C1CCCN1: O=[N+]([O-])C1CCCN1 | -41 | -41 | >99
[O-][NH+](O)C1=NCCC1: O=[N+]([O-])C1CCCN1 | -103 | -102 | >99
C=C(O)CC1CN1C=C(C)O: CC(=O)CC1CN1CC(C)=O | -67 | -76 | >99
C=C(O)CC1CN1CC(=C)O: CC(=O)CC1CN1CC(C)=O | -85 | -92 | >99
CC(O)=CC1CN1C=C(C)O: CC(=O)CC1CN1CC(C)=O | -68 | -73 | >99
CC(=O)CN1CC1C=C(C)O: CC(=O)CC1CN1CC(C)=O | -20 | -25 | >99
CS(=O)(=O)C1CC(N)=C(O)O1: CS(=O)(=O)C1CC(N)C(=O)O1 | -103 | -99 | >99
CS(=O)(=O)C1C=C(N)C(O)O1: CS(=O)(=O)C1CC(N)C(=O)O1 | -53 | -55 | >99
CS(=O)(=O)C1CC(=N)C(O)O1: CS(=O)(=O)C1CC(N)C(=O)O1 | -71 | -72 | >99
C=C(O)Nc1nc(C(C)(C)C)co1: CC(=O)Nc1nc(C(C)(C)C)co1 | -80 | -81 | >99
CC(O)=Nc1nc(C(C)(C)C)co1: CC(=O)Nc1nc(C(C)(C)C)co1 | -6 | -9 | 97
C=C(O)N=c1[nH]c(C(C)(C)C)co1: CC(=O)Nc1nc(C(C)(C)C)co1 | -127 | -127 | >99
CC(=O)N=c1[nH]c(C(C)(C)C)co1: CC(=O)Nc1nc(C(C)(C)C)co1 | -13 | -14 | >99
N=C(O)c1cccnc1C(=O)O: NC(=O)c1cccnc1C(=O)O | -46 | -47 | >99
C=C(O)c1cc(CO)c([N+](=O)[O-])c(SCOC)n1: COCSc1nc(C(C)=O)cc(CO)c1[N+](=O)[O-] | -31 | -35 | >99
CN(C)C1=CC2=CC=CC([N+](=O)[O-])C2=N1: CN(C)c1cc2cccc([N+](=O)[O-])c2[nH]1 | -151 | -147 | >99
CC(=O)N=C1CC=CC(CN)=C1C=O: CC(=O)Nc1cccc(CN)c1C=O | -149 | -145 | >99
C=C(O)Nc1cccc(CN)c1C=O: CC(=O)Nc1cccc(CN)c1C=O | -106 | -109 | >99
CC(=O)N=C1C=CC=C(CN)C1C=O: CC(=O)Nc1cccc(CN)c1C=O | -154 | -149 | >99
CC(O)=NCN=CCC(=N)O: CC(=O)NCN=CCC(N)=O | -115 | -117 | >99
CC(O)=NCNC=CC(=N)O: CC(=O)NCN=CCC(N)=O | -114 | -116 | >99
CC(=O)NCN=CC=C(N)O: CC(=O)NCN=CCC(N)=O | -52 | -53 | >99
CC(=O)NCN=CCC(=N)O: CC(=O)NCN=CCC(N)=O | -65 | -62 | >99
CC(C)COC(O)=CF: CC(C)COC(=O)CF | -116 | -118 | >99